**Conformers, computed (isolated molecules, atoms numbered as in the SMILES, hydrogens last, machine-learned potential, ±0.4 kJ/mol)**

N#CC#CCC1CC1

{"conformer": "1", "shape": "C4-C5-C6-C7 -84°", "delta_e_kj_per_mol": 0.00}
{"conformer": "2", "shape": "C4-C5-C6-C7 36°", "delta_e_kj_per_mol": 0.11}

N#CC#CCC1CCC1

{"conformer": "1", "shape": "C4-C5-C6-C7 54°", "delta_e_kj_per_mol": 0.00}
{"conformer": "2", "shape": "C4-C5-C6-C7 173°", "delta_e_kj_per_mol": 0.36}
{"conformer": "3", "shape": "C4-C5-C6-C7 -51°", "delta_e_kj_per_mol": 4.86}

N#CC#CCCC#N

{"conformer": "1", "shape": "C4-C5-C6-C7 180°", "delta_e_kj_per_mol": 0.00}
{"conformer": "2", "shape": "C4-C5-C6-C7 64°", "delta_e_kj_per_mol": 2.30}

N#CC#CCCF

{"conformer": "1", "shape": "C4-C5-C6-F7 -180°", "delta_e_kj_per_mol": 0.00}
{"conformer": "2", "shape": "C4-C5-C6-F7 65°", "delta_e_kj_per_mol": 1.66}

N#CCC#CCCC(=O)O

{"conformer": "1", "shape": "C5-C6-C7-C8 179°; C6-C7-C8-O9 0°; C7-C8-O10-H17 180°", "delta_e_kj_per_mol": 0.00}
{"conformer": "2", "shape": "C5-C6-C7-C8 178°; C6-C7-C8-O9 -1°; C7-C8-O10-H17 180°", "delta_e_kj_per_mol": 0.77}
{"conformer": "3", "shape": "C5-C6-C7-C8 -180°; C6-C7-C8-O9 0°; C7-C8-O10-H17 -180°", "delta_e_kj_per_mol": 1.10}
{"conformer": "4", "shape": "C5-C6-C7-C8 -70°; C6-C7-C8-O9 -18°; C7-C8-O10-H17 178°", "delta_e_kj_per_mol": 1.17}
{"conformer": "5", "shape": "C5-C6-C7-C8 -70°; C6-C7-C8-O9 -19°; C7-C8-O10-H17 177°", "delta_e_kj_per_mol": 1.51}

N#CCC#CCO

{"conformer": "1", "shape": "C5-C6-O7-H12 -55°", "delta_e_kj_per_mol": 0.00}
{"conformer": "2", "shape": "C5-C6-O7-H12 56°", "delta_e_kj_per_mol": 0.15}
{"conformer": "3", "shape": "C5-C6-O7-H12 -180°", "delta_e_kj_per_mol": 6.07}